Deprotonation enthalpies of CC(C)(C)C1CCC(S(C)(=O)=O)CC1C#N (calculated, isolated molecules, 298.15 K, ±0.6 kcal/mol):

ion formed	atom	deprotonation enthalpy (kcal/mol)
[CH2-]S(=O)(=O)C1CCC(C(C)(C)C)C(C#N)C1	C	360.8
CC(C)(C)C1CC[C-](S(C)(=O)=O)CC1C#N	C	361.4
CC(C)(C)C1CCC(S(C)(=O)=O)C[C-]1C#N	C	362.0